Computed acidities (isolated molecules, 298.15 K, from a machine-learned potential, ±0.6 kcal/mol)

COc1ccc(OC(C)=O)cc1

ion formed,atom,deprotonation enthalpy (kcal/mol)
[CH2-]C(=O)Oc1ccc(OC)cc1,C,363.6

Cc1ccc(CC(C)OC(=O)CC2CCC2)cc1

ion formed,atom,deprotonation enthalpy (kcal/mol)
Cc1ccc(CC(C)OC(=O)[CH-]C2CCC2)cc1,C,365.0